Computed geometry and vibrations (isolated molecules, Å, at the energy minimum)

O=S(=O)(Nc1ccccc1NO)c1cnnc2cnccc12, C13H11N5O3S:

33
O=S(=O)(Nc1ccccc1NO)c1cnnc2cnccc12 C13H11N5O3S
C -1.642 -0.403 3.572
N -0.893 2.521 1.668
C 3.391 1.266 -1.231
H 1.736 -2.832 -1.067
C -2.284 -2.151 2.255
N -0.359 -0.517 -1.906
C -1.133 2.083 0.400
C -1.556 0.815 0.094
C 2.572 1.736 -2.249
H 3.622 -0.197 0.329
H -0.965 2.813 -0.378
H -0.434 -1.460 -1.536
H 4.352 1.726 -1.048
C -1.760 -0.093 1.158
H -1.433 0.017 4.548
C -2.181 -1.441 1.089
H -2.598 -3.185 2.234
C 2.984 0.185 -0.458
H 1.945 -1.668 0.877
O 0.951 -2.620 -0.544
C 1.342 1.133 -2.495
C 1.740 -0.400 -0.672
N 1.252 -1.420 0.181
N -2.020 -1.653 3.498
O -2.800 -0.550 -1.746
H 0.697 1.483 -3.286
N -1.063 1.707 2.666
H -2.431 -1.898 0.145
S -1.714 0.360 -1.608
O -1.636 1.562 -2.363
C -1.487 0.435 2.435
H 2.891 2.564 -2.865
C 0.914 0.079 -1.698

Harmonic vibrations (cm^-1): 20, 26, 31, 83, 98, 119, 139, 169, 174, 183, 230, 248, 276, 292, 338, 347, 351, 408, 425, 450, 465, 471, 481, 531, 541, 552, 564, 586, 608, 620, 626, 676, 689, 723, 746, 765, 803, 816, 833, 847, 850, 872, 879, 898, 945, 955, 963, 966, 1001, 1005, 1020, 1030, 1039, 1063, 1083, 1133, 1172, 1177, 1202, 1226, 1227, 1262, 1280, 1284, 1308, 1314, 1318, 1374, 1396, 1398, 1418, 1442, 1454, 1455, 1512, 1517, 1541, 1560, 1607, 1645, 1649, 1653, 3174, 3179, 3195, 3198, 3212, 3224, 3226, 3229, 3506, 3509, 3706
Zero-point energy: 633 kJ/mol
Entropy at 298.15 K (vibrations below 60 cm^-1 counted as 60): 561.9 J/(mol K)
Rotational constants (GHz): 0.399, 0.239, 0.225

O=S(=O)(Nc1ccccc1OC(F)(F)F)c1ccccc1, C13H10F3NO3S:

31
O=S(=O)(Nc1ccccc1OC(F)(F)F)c1ccccc1 C13H10F3NO3S
S 1.008 2.110 1.133
H -0.631 -1.562 3.871
C -1.444 0.921 1.012
C -0.214 0.960 1.663
H -0.619 1.976 -3.896
C -0.188 1.278 -3.194
H 2.428 0.620 0.329
F 1.284 -3.418 -1.126
H -1.660 1.635 0.230
C 0.916 -0.508 -1.399
C 1.035 -2.530 -0.161
O 1.968 2.272 2.172
H 0.105 -2.057 -2.646
C -0.346 -0.089 -3.384
C 0.541 1.754 -2.112
O 0.340 3.215 0.533
H -3.339 -0.072 0.903
F -0.278 -2.508 0.032
C 0.093 0.072 2.690
C -0.853 -0.871 3.070
C -2.084 -0.924 2.424
C -2.380 -0.031 1.399
C 0.218 -0.996 -2.492
H -2.816 -1.661 2.722
O 1.539 -1.311 -0.446
H 0.683 2.811 -1.949
F 1.624 -2.950 0.943
N 1.826 1.325 -0.078
H 1.050 0.138 3.186
H -0.900 -0.461 -4.232
C 1.092 0.861 -1.199

Harmonic vibrations (cm^-1): 18, 25, 41, 44, 67, 85, 109, 138, 187, 191, 211, 266, 296, 319, 333, 360, 407, 413, 430, 448, 473, 490, 521, 550, 561, 580, 613, 621, 626, 637, 669, 701, 706, 741, 750, 768, 769, 820, 848, 863, 879, 911, 948, 952, 966, 996, 1001, 1014, 1016, 1046, 1064, 1099, 1118, 1130, 1177, 1180, 1197, 1209, 1211, 1221, 1253, 1282, 1294, 1317, 1325, 1331, 1347, 1395, 1448, 1481, 1503, 1516, 1541, 1631, 1636, 1647, 1654, 3188, 3197, 3198, 3205, 3212, 3213, 3216, 3226, 3234, 3557
Zero-point energy: 575 kJ/mol
Entropy at 298.15 K (vibrations below 60 cm^-1 counted as 60): 565.8 J/(mol K)
Rotational constants (GHz): 0.363, 0.305, 0.230

O=S(=O)(Nc1ccccn1)[C@@H]1CCC[C@@H](/N=C/C2CCCCC2)C1, C18H27N3O2S:

51
O=S(=O)(Nc1ccccn1)[C@@H]1CCC[C@@H](/N=C/C2CCCCC2)C1 C18H27N3O2S
O -0.190 1.305 5.320
H 3.418 -0.096 1.231
S -0.248 1.234 3.897
N 1.354 -0.082 -0.366
H -0.521 -2.373 -5.634
C -3.617 -0.802 0.941
C 2.339 0.382 3.760
C 0.504 -0.017 -2.646
N -1.749 0.642 3.564
H -0.714 -2.840 -3.952
H -4.082 -0.086 -1.027
H -0.236 -0.694 1.667
H 2.361 0.787 4.771
C 0.795 -0.469 1.938
H 2.936 -0.534 3.766
H 3.261 1.545 0.623
H 1.467 -1.019 -5.054
H 1.352 -1.405 1.835
H -2.265 -0.990 -4.501
H 2.384 -1.060 -2.738
H 0.827 0.777 -3.334
H -1.344 -1.016 -2.200
C -2.336 0.519 2.289
N -2.999 -0.621 2.112
H -2.020 -0.108 4.185
C -2.889 1.308 0.116
C 2.843 0.828 1.331
O -0.066 2.402 3.095
H -2.851 2.065 -0.655
C -0.984 -0.274 -2.919
C 1.329 -1.267 -2.920
C 0.672 0.513 -1.255
C -3.580 0.118 -0.094
H 0.611 -0.873 4.045
H -4.155 -1.734 0.835
H 0.141 1.449 -1.030
H -0.921 -0.004 -5.050
H -1.739 2.448 1.547
C 0.909 -0.042 3.401
C -2.264 1.532 1.331
H 1.689 -2.674 -4.514
C 1.397 0.529 0.953
H 3.986 1.536 3.017
C -1.206 -0.785 -4.339
C 2.941 1.362 2.757
H 0.821 1.462 0.976
H -1.559 0.639 -2.746
C -0.373 -2.033 -4.608
H 2.428 2.321 2.825
H 1.040 -2.039 -2.203
C 1.105 -1.768 -4.342

Harmonic vibrations (cm^-1): 18, 23, 37, 40, 52, 56, 89, 98, 129, 150, 178, 183, 221, 229, 235, 264, 274, 294, 306, 336, 339, 362, 369, 403, 416, 427, 443, 463, 493, 496, 506, 517, 536, 568, 585, 623, 656, 671, 707, 739, 756, 788, 796, 800, 817, 835, 861, 870, 878, 880, 901, 906, 919, 927, 935, 945, 974, 983, 984, 992, 1008, 1013, 1051, 1058, 1063, 1070, 1075, 1080, 1098, 1117, 1120, 1123, 1128, 1133, 1164, 1167, 1173, 1191, 1214, 1220, 1250, 1259, 1266, 1288, 1294, 1294, 1297, 1302, 1314, 1320, 1337, 1338, 1341, 1347, 1366, 1376, 1380, 1382, 1385, 1386, 1390, 1393, 1401, 1413, 1425, 1436, 1479, 1482, 1487, 1489, 1490, 1492, 1496, 1500, 1509, 1509, 1515, 1626, 1643, 1719, 2973, 2986, 3001, 3012, 3015, 3017, 3022, 3028, 3032, 3039, 3040, 3054, 3058, 3060, 3072, 3076, 3079, 3082, 3092, 3097, 3101, 3106, 3181, 3191, 3215, 3242, 3565
Zero-point energy: 1157 kJ/mol
Entropy at 298.15 K (vibrations below 60 cm^-1 counted as 60): 646.2 J/(mol K)
Rotational constants (GHz): 0.349, 0.147, 0.114

O=S(=O)(Nc1ccccn1)[C@@H]1CCC[C@H](/N=C\C2CCCCC2)C1, C18H27N3O2S:

51
O=S(=O)(Nc1ccccn1)[C@@H]1CCC[C@H](/N=C\C2CCCCC2)C1 C18H27N3O2S
C 1.294 -3.681 1.427
H 2.340 -1.870 0.946
C -0.253 2.351 0.205
C 3.404 -4.682 2.365
O -3.017 2.946 1.348
C 2.079 -4.004 2.694
H -1.214 0.252 -1.344
C -2.594 5.357 -1.905
H -1.059 0.953 1.629
C 1.339 -2.587 -0.806
C 0.429 -0.498 -0.199
S -2.912 1.732 0.610
H -4.034 1.341 -1.249
H -3.693 6.723 -3.140
H -1.698 -0.799 -0.011
C -3.659 5.736 -2.705
H 3.240 -4.445 -0.396
C -1.207 1.224 0.578
H -5.364 2.826 -2.453
C 3.448 -3.513 0.140
O -3.691 0.585 0.963
H 4.501 -2.892 1.907
H 2.429 0.249 -0.464
H 1.256 0.865 -1.618
C 1.405 0.616 -0.564
C -1.011 -0.004 -0.302
H 1.415 1.606 1.346
H -5.527 5.059 -3.538
H 1.018 -4.612 0.921
H 1.870 2.644 0.008
H 0.362 -3.168 1.670
C 2.120 -2.824 0.460
C -4.584 3.563 -2.332
H -0.466 2.678 -0.814
C 4.230 -3.828 1.410
H 1.415 -3.386 -1.546
H 4.039 -2.887 -0.530
N 0.593 -1.607 -1.127
H 5.164 -4.334 1.158
H 0.613 -0.796 0.841
C 1.185 1.849 0.304
H 3.204 -5.651 1.897
H 2.276 -3.075 3.239
C -4.673 4.809 -2.925
C -3.458 3.285 -1.551
N -2.474 4.148 -1.346
N -3.323 2.006 -0.980
H -0.418 3.210 0.853
H -1.784 6.046 -1.705
H 3.964 -4.881 3.279
H 1.480 -4.635 3.352

Harmonic vibrations (cm^-1): 7, 14, 27, 36, 45, 67, 93, 101, 108, 121, 146, 184, 207, 222, 237, 264, 277, 296, 298, 318, 366, 380, 388, 411, 414, 437, 439, 448, 475, 489, 496, 521, 534, 558, 580, 598, 628, 650, 670, 747, 774, 796, 799, 814, 828, 855, 859, 877, 882, 883, 893, 915, 920, 925, 935, 956, 963, 972, 982, 985, 1006, 1010, 1052, 1057, 1066, 1071, 1074, 1088, 1093, 1115, 1123, 1124, 1124, 1152, 1163, 1166, 1176, 1183, 1210, 1225, 1247, 1256, 1266, 1282, 1293, 1297, 1299, 1303, 1316, 1324, 1330, 1332, 1337, 1357, 1367, 1377, 1379, 1384, 1387, 1388, 1390, 1392, 1396, 1409, 1420, 1435, 1486, 1486, 1489, 1490, 1490, 1492, 1497, 1498, 1510, 1510, 1518, 1630, 1643, 1704, 2985, 3011, 3014, 3016, 3019, 3020, 3022, 3024, 3030, 3040, 3052, 3063, 3065, 3068, 3072, 3076, 3077, 3077, 3083, 3084, 3112, 3119, 3178, 3188, 3202, 3218, 3590
Zero-point energy: 1156 kJ/mol
Entropy at 298.15 K (vibrations below 60 cm^-1 counted as 60): 651.9 J/(mol K)
Rotational constants (GHz): 0.593, 0.083, 0.080

O=S(=O)(Nc1ccccn1)c1ccc(/C=N/O)c(NO)c1, C12H12N4O4S:

33
O=S(=O)(Nc1ccccn1)c1ccc(/C=N/O)c(NO)c1 C12H12N4O4S
O -2.142 1.780 -1.206
C 1.017 -2.945 -2.051
C 1.586 1.361 1.700
C -0.099 -2.650 -2.818
H -1.888 0.170 0.542
H -2.205 -2.214 -2.721
O 1.940 5.113 -0.949
N 1.054 4.081 -0.638
N 0.999 -3.003 -0.716
C -0.177 -0.231 1.765
C -0.397 1.704 0.351
N -0.102 -2.888 1.297
C 1.558 3.319 0.261
H 2.542 3.551 0.662
H 2.561 1.704 2.021
H -2.969 2.174 -0.916
H -0.023 -2.599 -3.894
C -0.165 -2.790 -0.109
C -0.915 0.509 0.855
H 1.618 -0.401 2.940
H 1.975 -3.135 -2.515
C 0.885 2.130 0.764
H -2.275 -2.390 -0.231
H -0.618 3.065 -1.125
C 1.075 0.182 2.212
N -1.167 2.505 -0.483
C -1.306 -2.435 -2.163
H 1.452 5.629 -1.595
O -2.210 -1.799 2.043
C -1.357 -2.521 -0.782
O -0.275 -2.080 3.588
S -0.809 -1.786 2.302
H 0.836 -3.112 1.606

Harmonic vibrations (cm^-1): 14, 18, 40, 52, 106, 114, 126, 142, 163, 173, 213, 230, 249, 263, 293, 298, 340, 355, 376, 390, 415, 417, 426, 433, 488, 515, 543, 545, 580, 596, 624, 636, 646, 680, 704, 745, 758, 767, 792, 829, 848, 877, 902, 908, 934, 960, 971, 980, 984, 1005, 1010, 1013, 1044, 1070, 1114, 1118, 1158, 1168, 1202, 1228, 1260, 1264, 1295, 1297, 1304, 1312, 1348, 1389, 1399, 1437, 1443, 1466, 1481, 1486, 1516, 1537, 1612, 1628, 1645, 1653, 1670, 3124, 3182, 3185, 3198, 3218, 3219, 3233, 3249, 3512, 3550, 3814, 3841
Zero-point energy: 642 kJ/mol
Entropy at 298.15 K (vibrations below 60 cm^-1 counted as 60): 582.4 J/(mol K)
Rotational constants (GHz): 0.401, 0.201, 0.169

O=S(=O)(Nc1ccccn1)c1ccc(/C=N\O)c(NO)c1, C12H12N4O4S:

33
O=S(=O)(Nc1ccccn1)c1ccc(/C=N\O)c(NO)c1 C12H12N4O4S
S 2.744 -0.868 0.729
C 1.412 1.941 1.569
N 2.147 -0.326 2.169
H -1.015 -3.602 -0.697
O -3.349 -0.179 -1.872
H 1.872 -1.097 2.764
N 0.221 0.514 3.097
N -0.794 0.442 -2.778
C -0.496 -2.658 -0.792
C 1.233 0.745 2.266
O 3.434 0.213 0.110
N -3.361 -1.428 -2.514
H -2.283 -3.041 -2.826
H -1.374 3.455 2.759
H 2.272 2.076 0.933
H 1.372 0.681 -1.230
C 0.455 2.927 1.736
H 0.550 3.864 1.206
C 1.312 -1.218 -0.238
H -1.791 0.603 -2.676
H -4.242 0.139 -2.029
H 0.283 1.815 -3.488
C -0.674 1.491 3.263
C 0.834 -0.243 -1.100
C -0.613 2.706 2.599
C -1.031 -1.685 -1.640
C -0.343 -0.470 -1.813
O 3.391 -2.095 1.049
H -1.478 1.278 3.955
H 1.076 -3.193 0.583
C 0.666 -2.438 -0.072
O -0.171 1.710 -2.649
C -2.257 -2.057 -2.371

Harmonic vibrations (cm^-1): 15, 19, 39, 54, 91, 123, 126, 136, 145, 184, 203, 238, 265, 274, 300, 306, 330, 349, 377, 415, 429, 439, 461, 485, 508, 516, 540, 579, 592, 615, 632, 636, 660, 685, 716, 755, 758, 792, 808, 832, 850, 872, 903, 904, 914, 934, 938, 972, 979, 984, 1010, 1014, 1059, 1070, 1112, 1118, 1152, 1168, 1198, 1213, 1260, 1265, 1294, 1295, 1311, 1325, 1345, 1373, 1389, 1394, 1438, 1453, 1481, 1504, 1516, 1543, 1618, 1628, 1645, 1649, 1696, 3170, 3182, 3184, 3198, 3218, 3218, 3234, 3250, 3488, 3552, 3820, 3835
Zero-point energy: 643 kJ/mol
Entropy at 298.15 K (vibrations below 60 cm^-1 counted as 60): 579.6 J/(mol K)
Rotational constants (GHz): 0.383, 0.228, 0.186